## Computed bonds broken and formed (gas phase, 298.15 K, bond dissociation enthalpies in kcal/mol, ±0.5 kcal/mol)

CC(C#N)CC#N + OO → CC(O)(C#N)CC#N + O; broken C-H in CC(C#N)CC#N 91.5, O-O in OO 50.1; formed C-O in CC(O)(C#N)CC#N 86.1, H-O in O 118.6; ΔH 141.6 - 204.7 = -63.1 kcal/mol